Calculated positions (Å), a relaxed molecule. Atoms in the order of the SMILES, hydrogens last

C=CCN(C)C(=O)CC#CC

atom x y z
C1 -1.837 0.416 2.438
C2 -2.127 0.148 1.167
C3 -1.223 0.430 -0.001
N4 -0.028 1.172 0.336
C5 -0.151 2.616 0.382
C6 1.135 0.589 0.735
O7 2.105 1.229 1.107
C8 1.186 -0.937 0.704
C9 1.262 -1.468 -0.657
C10 1.322 -1.881 -1.789
C11 1.412 -2.385 -3.156
H12 -2.531 0.177 3.230
H13 -0.900 0.881 2.715
H14 -3.074 -0.318 0.917
H15 -0.954 -0.503 -0.496
H16 -1.771 1.011 -0.746
H17 -0.350 3.007 -0.616
H18 -0.969 2.904 1.043
H19 0.780 3.028 0.753
H20 0.321 -1.355 1.222
H21 2.079 -1.210 1.261
H22 1.058 -1.640 -3.865
H23 0.811 -3.284 -3.277
H24 2.443 -2.629 -3.407

Double bonds: C1=C2, C6=O7
Triple bond: C9#C10

Angles: C1–C2–C3 125°, C2–C3–N4 114°, C3–N4–C5 117°, C3–N4–C6 124°, C5–N4–C6 119°, N4–C6–O7 123°, N4–C6–C8 117°, O7–C6–C8 120°, C6–C8–C9 113°, C8–C9–C10 179°, C9–C10–C11 179°